A relaxed molecule: computed positions (bohr); atoms in no particular order

Positions:
H1 -3.243 -5.319 -2.937
H2 -0.945 -0.163 6.543
C3 -2.740 -3.928 -1.537
H4 -3.929 0.895 5.458
C5 1.687 3.024 -0.585
C6 -1.548 -0.662 2.557
H7 2.075 -2.645 2.768
H8 -3.871 -6.330 1.442
H9 -2.542 0.283 1.014
C10 -1.926 0.786 5.002
H11 4.201 3.926 -5.316
O12 -2.667 -3.082 2.961
C13 2.646 0.651 0.666
C14 1.214 -0.970 1.960
C15 1.026 2.450 -3.320
H16 -0.008 3.733 0.332
C17 -3.109 -4.520 0.885
H18 -1.169 2.691 4.822
H19 3.143 4.481 -0.514
H20 4.534 0.755 -4.389
C21 3.197 2.136 -5.131
H22 2.506 1.533 -6.963
O23 -1.155 2.195 -3.971
H24 -2.008 -2.138 -2.183
H25 4.632 0.221 0.430

Bonds of each atom but hydrogen, with their lengths:
C3: H1 2.037, C17 2.520, H24 2.039
C5: C13 2.849, C15 2.872, H16 2.053, H19 2.061
C6: H9 2.064, C10 2.867, O12 2.697, C14 2.843
C10: H2 2.059, H4 2.057, C6 2.867, H18 2.058
O12: C6 2.697, C17 2.564
C13: C5 2.849, C14 2.520, H25 2.046
C14: C6 2.843, H7 2.049, C13 2.520
C15: C5 2.872, C21 2.845, O23 2.290
C17: C3 2.520, H8 2.041, O12 2.564
C21: H11 2.061, C15 2.845, H20 2.060, H22 2.049
O23: C15 2.290

Double bonds: C3=C17, C13=C14, C15=O23

SMILES: C=CO[C@@H](C)/C=C\CC(C)=O

Atoms in the order of the SMILES: C3, C17, O12, C6, C10, C14, C13, C5, C15, C21, O23